# Electron affinities of radicals, calculated (gas phase, 298.15 K, machine-learned potential, ±2 kJ/mol)

radical,anion,electron affinity (kJ/mol)
C=C(C[NH])C1CC1,C=C(C[NH-])C1CC1,89
CC(C)(C)CN[CH]C(N)=O,CC(C)(C)CN[CH-]C(N)=O,107
CC(C)(C)C[N]CC(N)=O,CC(C)(C)C[N-]CC(N)=O,142
CN(C)[CH]C(=O)C(=O)O,CN(C)[CH-]C(=O)C(=O)O,190
CC(C)(C)CNCC([NH])=O,CC(C)(C)CNCC([NH-])=O,299